Conformers, computed (isolated molecules, atoms numbered as in the SMILES, hydrogens last, from a machine-learned potential, ±0.1 kcal/mol)

**CP(C)N(C(=O)c1cccc(N)c1)c1nncc2[nH]nnc12**

conformer: shape | relative energy (kcal/mol)
- 1: C1-P2-N4-C5 -49°; P2-N4-C5-O6 -12°; N4-C5-C7-C8 -46°; C10-C11-N12-H32 -29°; P2-N4-C14-N15 -57° | 0.00
- 2: C1-P2-N4-C5 -54°; P2-N4-C5-O6 12°; N4-C5-C7-C8 -137°; C10-C11-N12-H32 157°; P2-N4-C14-N15 59° | 0.27
- 3: C1-P2-N4-C5 -157°; P2-N4-C5-O6 -150°; N4-C5-C7-C8 46°; C10-C11-N12-H32 157°; P2-N4-C14-N15 42° | 1.53
- 4: C1-P2-N4-C5 100°; P2-N4-C5-O6 -152°; N4-C5-C7-C8 -136°; C10-C11-N12-H32 -158°; P2-N4-C14-N15 45° | 1.63
- 5: C1-P2-N4-C5 -98°; P2-N4-C5-O6 152°; N4-C5-C7-C8 137°; C10-C11-N12-H32 -26°; P2-N4-C14-N15 -44° | 1.76

**CP(C)N(C(=O)c1ccccc1)c1ccccc1**

- 1: C1-P2-N4-C5 -45°; P2-N4-C5-O6 -12°; N4-C5-C7-C8 -38°; P2-N4-C13-C14 121° | 0.00
- 2: C1-P2-N4-C5 -177°; P2-N4-C5-O6 -5°; N4-C5-C7-C8 -38°; P2-N4-C13-C14 -83° | 0.71